Computed conformers of COc1ccc(CC[C@@H](Cl)CN)cc1 (isolated molecules, atoms numbered as in the SMILES, hydrogens last, ±0.4 kJ/mol)

conformer: shape, relative energy (kJ/mol)
1: C1-O2-C3-C4 0°; C5-C6-C7-C8 -103°; C6-C7-C8-C9 58°; C7-C8-C9-Cl10 63°; C8-C9-C11-N12 -60°, 0.00
2: C1-O2-C3-C4 178°; C5-C6-C7-C8 74°; C6-C7-C8-C9 59°; C7-C8-C9-Cl10 63°; C8-C9-C11-N12 67°, 2.30
3: C1-O2-C3-C4 0°; C5-C6-C7-C8 87°; C6-C7-C8-C9 177°; C7-C8-C9-Cl10 63°; C8-C9-C11-N12 177°, 2.89
4: C1-O2-C3-C4 0°; C5-C6-C7-C8 105°; C6-C7-C8-C9 -60°; C7-C8-C9-Cl10 172°; C8-C9-C11-N12 175°, 4.67
5: C1-O2-C3-C4 0°; C5-C6-C7-C8 93°; C6-C7-C8-C9 -174°; C7-C8-C9-Cl10 179°; C8-C9-C11-N12 -52°, 5.43